**Computed conformers of CC(C)CC(=O)N(C)CC(=O)O (gas phase, atoms numbered as in the SMILES, hydrogens last, ±0.1 kcal/mol)**

| conformer | shape | relative energy (kcal/mol) |
| --- | --- | --- |
| 1 | C1-C2-C4-C5 -68°; C2-C4-C5-O6 -18°; C4-C5-N7-C8 11°; C5-N7-C9-C10 -82°; N7-C9-C10-O11 -115°; hydrogen bond O12-H···O6 1.76 Å | 0.00 |
| 2 | C1-C2-C4-C5 -172°; C2-C4-C5-O6 69°; C4-C5-N7-C8 14°; C5-N7-C9-C10 -82°; N7-C9-C10-O11 -115°; hydrogen bond O12-H···O6 1.74 Å | 0.10 |
| 3 | C1-C2-C4-C5 61°; C2-C4-C5-O6 -94°; C4-C5-N7-C8 -7°; C5-N7-C9-C10 81°; N7-C9-C10-O11 114°; hydrogen bond O12-H···O6 1.74 Å | 0.18 |
| 4 | C1-C2-C4-C5 -59°; C2-C4-C5-O6 97°; C4-C5-N7-C8 13°; C5-N7-C9-C10 -78°; N7-C9-C10-O11 -5° | 0.51 |
| 5 | C1-C2-C4-C5 -72°; C2-C4-C5-O6 -5°; C4-C5-N7-C8 -15°; C5-N7-C9-C10 79°; N7-C9-C10-O11 5° | 0.53 |